Computed enthalpies of isomers (isolated molecules, 298.15 K):

C15H17N3O (±0.3 kcal/mol)

isomer,enthalpy above the lowest of these (kcal/mol)
O/N=C/[C@@H](CCc1ncccn1)Cc1ccccc1,0.0
O/N=C\[C@@H](CCc1ncccn1)Cc1ccccc1,0.6

C7H10N2O4 (±0.2 kcal/mol)

isomer,enthalpy above the lowest of these (kcal/mol)
CC(=O)NCC(=O)/C=C\C[N+](=O)[O-],0.0
CC(=O)NCC(=O)/C=C/C[N+](=O)[O-],0.5

C12H14O2 (±0.6 kcal/mol)

isomer,enthalpy above the lowest of these (kcal/mol)
CCCC(=O)/C=C(\O)c1ccccc1,0.0
CC(=O)CCC(=O)Cc1ccccc1,0.5
CC(=O)CC(=O)Cc1ccc(C)cc1,0.8
CC/C(O)=C/C(=O)Cc1ccccc1,0.8
Cc1ccc(CC(=O)C[C@@H]2CO2)cc1,29.9

C8H10O (±0.4 kcal/mol)

isomer,enthalpy above the lowest of these (kcal/mol)
CCOc1ccccc1,0.0
COC1C=CC=CC=C1,35.5
C=C[C@@H]1C=C(C(C)=O)C1,39.9
CO[C@H]1[C@@H]2C=CC=C[C@@H]21,41.9
C#CCC(=O)/C=C/CC,46.7
C=C[C@@H]1[C@@H]2[C@H]1[C@@H]2[C@@H]1CO1,89.0

C7H10ClNO3 (±0.5 kcal/mol)

isomer,enthalpy above the lowest of these (kcal/mol)
O=C1NC(=O)[C@@H](CCO)[C@@H]1CCl,0.0
COC(=O)N1CC[C@@H](Cl)CC1=O,7.9

C8H14ClNO (±0.2 kcal/mol)

isomer,enthalpy above the lowest of these (kcal/mol)
CC(C)(C)[C@@H]1C(=O)N[C@H]1CCl,0.0
CC(C)(C)[C@@H]1C(=O)N[C@@H]1CCl,4.4